Calculated reaction thermochemistry (isolated molecules, 298.15 K, ±3 kJ/mol)

{"reaction": "CC(=O)Nc1ccccc1Cl + chlorine (ClCl) = O=C(CCl)Nc1ccccc1Cl + hydrogen chloride (Cl)", "type": "chlorination of a saturated carbon", "reaction_enthalpy_kj_per_mol": -110.6}
{"reaction": "C=CCCC(CN)C(=O)O + methanol (CO) = C=CCCC(CN)C(=O)OC + water (O)", "type": "esterification with methanol", "reaction_enthalpy_kj_per_mol": -18.3}
{"reaction": "C=CCCC(CN)C(=O)O + methylamine (CN) = C=CCCC(CN)C(=O)NC + water (O)", "type": "condensation of the acid with methylamine", "reaction_enthalpy_kj_per_mol": -31.6}
{"reaction": "B(CC1CC1)Oc1ccccc1 + chlorine (ClCl) = Clc1ccc(OBCC2CC2)cc1 + hydrogen chloride (Cl)", "type": "chlorination of the aromatic ring", "reaction_enthalpy_kj_per_mol": -121.7}
{"reaction": "B(CC1CC1)Oc1ccccc1 + methane (C) = CBOc1ccccc1 + methylcyclopropane (CC1CC1)", "type": "exchange of groups with methane", "reaction_enthalpy_kj_per_mol": -1.6}